**Calculated electron affinities of radicals (isolated molecules, 298.15 K, from a machine-learned potential, ±0.03 eV)**

| radical | anion | electron affinity (eV) |
| --- | --- | --- |
| NC[N]S(=O)(=O)c1cccc(-c2ccccc2)c1 | NC[N-]S(=O)(=O)c1cccc(-c2ccccc2)c1 | 3.318 |
| NC[N]S(=O)(=O)c1cccc(Br)c1 | NC[N-]S(=O)(=O)c1cccc(Br)c1 | 3.390 |